Conformers (computed, gas phase, atoms numbered as in the SMILES, hydrogens last, ±0.1 kcal/mol):

**CC(=O)CS(=O)(=O)NCC=O**

conformer: shape | relative energy (kcal/mol)
- 1: C1-C2-C4-S5 -173°; C2-C4-S5-O6 -164°; C4-S5-N8-C9 -88°; S5-N8-C9-C10 81°; N8-C9-C10-O11 -4°; hydrogen bond N8-H···O3 2.13 Å | 0.00
- 2: C1-C2-C4-S5 95°; C2-C4-S5-O6 -46°; C4-S5-N8-C9 -95°; S5-N8-C9-C10 -145°; N8-C9-C10-O11 2° | 0.12
- 3: C1-C2-C4-S5 -95°; C2-C4-S5-O6 -170°; C4-S5-N8-C9 -65°; S5-N8-C9-C10 165°; N8-C9-C10-O11 -6° | 0.41
- 4: C1-C2-C4-S5 103°; C2-C4-S5-O6 -49°; C4-S5-N8-C9 72°; S5-N8-C9-C10 74°; N8-C9-C10-O11 -162° | 1.45

**CC(=O)CS(=O)(=O)NCCN**

- 1: C1-C2-C4-S5 91°; C2-C4-S5-O6 171°; C4-S5-N8-C9 61°; S5-N8-C9-C10 -171°; N8-C9-C10-N11 52°; hydrogen bond N8-H···N11 2.20 Å | 0.00
- 2: C1-C2-C4-S5 -96°; C2-C4-S5-O6 45°; C4-S5-N8-C9 -82°; S5-N8-C9-C10 117°; N8-C9-C10-N11 -63°; hydrogen bond N11-H···O3 2.11 Å | 0.67
- 3: C1-C2-C4-S5 95°; C2-C4-S5-O6 -48°; C4-S5-N8-C9 75°; S5-N8-C9-C10 -100°; N8-C9-C10-N11 -52°; hydrogen bond N11-H···O3 2.18 Å | 0.79
- 4: C1-C2-C4-S5 -70°; C2-C4-S5-O6 -165°; C4-S5-N8-C9 -88°; S5-N8-C9-C10 -92°; N8-C9-C10-N11 -56° | 2.26
- 5: C1-C2-C4-S5 52°; C2-C4-S5-O6 -79°; C4-S5-N8-C9 -95°; S5-N8-C9-C10 -90°; N8-C9-C10-N11 -56° | 2.97

**CC(=O)CS(=O)(=O)NCCO**

- 1: C1-C2-C4-S5 95°; C2-C4-S5-O6 -179°; C4-S5-N8-C9 77°; S5-N8-C9-C10 -112°; N8-C9-C10-O11 65°; hydrogen bond O11-H···O3 1.89 Å | 0.00
- 2: C1-C2-C4-S5 97°; C2-C4-S5-O6 179°; C4-S5-N8-C9 77°; S5-N8-C9-C10 -91°; N8-C9-C10-O11 -53°; hydrogen bond O11-H···O3 1.94 Å | 0.70
- 3: C1-C2-C4-S5 -102°; C2-C4-S5-O6 49°; C4-S5-N8-C9 -64°; S5-N8-C9-C10 -153°; N8-C9-C10-O11 63° | 2.94
- 4: C1-C2-C4-S5 107°; C2-C4-S5-O6 -175°; C4-S5-N8-C9 166°; S5-N8-C9-C10 55°; N8-C9-C10-O11 50°; hydrogen bond O11-H···O7 2.19 Å | 3.95

**CC(=O)CS(=O)(=O)NCCc1ccccc1**

- 1: C1-C2-C4-S5 96°; C2-C4-S5-O6 176°; C4-S5-N8-C9 62°; S5-N8-C9-C10 167°; N8-C9-C10-C11 58° | 0.00
- 2: C1-C2-C4-S5 101°; C2-C4-S5-O6 -50°; C4-S5-N8-C9 64°; S5-N8-C9-C10 165°; N8-C9-C10-C11 179° | 0.80
- 3: C1-C2-C4-S5 -101°; C2-C4-S5-O6 -180°; C4-S5-N8-C9 -72°; S5-N8-C9-C10 -99°; N8-C9-C10-C11 177° | 1.31
- 4: C1-C2-C4-S5 -100°; C2-C4-S5-O6 -179°; C4-S5-N8-C9 -65°; S5-N8-C9-C10 -157°; N8-C9-C10-C11 65° | 1.72
- 5: C1-C2-C4-S5 46°; C2-C4-S5-O6 58°; C4-S5-N8-C9 103°; S5-N8-C9-C10 -118°; N8-C9-C10-C11 60° | 2.00

**CC(=O)CS(=O)(=O)NCCl**

- 1: C1-C2-C4-S5 -117°; C2-C4-S5-O6 179°; C4-S5-N8-C9 -85°; S5-N8-C9-Cl10 79°; hydrogen bond N8-H···O3 2.26 Å | 0.00
- 2: C1-C2-C4-S5 95°; C2-C4-S5-O6 -180°; C4-S5-N8-C9 -101°; S5-N8-C9-Cl10 -91° | 2.94
- 3: C1-C2-C4-S5 100°; C2-C4-S5-O6 175°; C4-S5-N8-C9 69°; S5-N8-C9-Cl10 138° | 3.45
- 4: C1-C2-C4-S5 -66°; C2-C4-S5-O6 -171°; C4-S5-N8-C9 99°; S5-N8-C9-Cl10 -92° | 4.10

**CC(=O)CS(=O)(=O)NCNC(C)=O**

- 1: C1-C2-C4-S5 87°; C2-C4-S5-O6 -24°; C4-S5-N8-C9 -67°; S5-N8-C9-N10 88°; N8-C9-N10-C11 63°; hydrogen bond N10-H···O3 2.01 Å | 0.00
- 2: C1-C2-C4-S5 96°; C2-C4-S5-O6 -175°; C4-S5-N8-C9 -104°; S5-N8-C9-N10 -72°; N8-C9-N10-C11 -65° | 1.31
- 3: C1-C2-C4-S5 49°; C2-C4-S5-O6 -76°; C4-S5-N8-C9 -106°; S5-N8-C9-N10 -71°; N8-C9-N10-C11 -64° | 2.41
- 4: C1-C2-C4-S5 -56°; C2-C4-S5-O6 -63°; C4-S5-N8-C9 -56°; S5-N8-C9-N10 -62°; N8-C9-N10-C11 95° | 4.86